# Calculated reaction energies (gas phase, 298.15 K, ±3 kJ/mol)

reaction	type	ΔH (kJ/mol)	Gibbs energy of reaction (kJ/mol)
C#CCC=[N+]=[N-] + chlorine (ClCl) = C#CC(Cl)C=[N+]=[N-] + hydrogen chloride (Cl)	chlorination of a saturated carbon	-115	-113
C#CCC=[N+]=[N-] + methane (C) = propyne (C#CC) + CC=[N+]=[N-]	exchange of groups with methane	0	-6
CCc1cc(C(C)=O)no1 + methane (C) = ethane (CC) + CC(=O)c1cc(C)on1	exchange of groups with methane	10	6
CCc1cc(C(C)=O)no1 + hydrogen ([H][H]) = CCc1cc(C(C)O)no1	hydrogenation of the C=O bond	-56	-19
C=C(C)C(C=O)C=CP(C)C + hydrogen chloride (Cl) = C=C(C)C(C=O)C(Cl)CP(C)C	addition of hydrogen chloride to the C=C bond	-58	-9
C=C(C)C(C=O)C=CP(C)C + water (O) = CP(C)C=CC(C=O)C(C)(C)O	addition of water to the C=C bond	-63	-10